Enthalpies of isomers of C19H35N3O2, calculated (isolated molecules, 298.15 K, from a machine-learned potential, ±1.4 kJ/mol)

isomer: enthalpy above the lowest of these (kJ/mol)
- C=C(N[C@@H]1CCC[C@@H]2CCCCC[C@@H]2N1)N(O)C1(O)CCCCC1: 0.0
- C=C(N[C@@H]1CCC[C@H]2CCCCC[C@@H]2N1)N(O)C1(O)CCCCC1: 6.8
- C=C(N[C@@H]1CCC[C@H]2CCCCC[C@H]2N1)N(O)C1(O)CCCCC1: 13.8
- C=C(N[C@@H]1CCC[C@@H]2CCCCC[C@H]2N1)N(O)C1(O)CCCCC1: 20.3